Tautomers (computed, isolated molecules, 298.15 K, from a machine-learned potential, ±2 kJ/mol)

tautomer A,tautomer B,ΔH (A to B) (kJ/mol),ΔG (A to B) (kJ/mol),B at equilibrium (%)
C=CC(CN)CC(N)=O,C=CC(CN)CC(=N)O,48,51,<1
C=CC(CN)CC(N)=O,C=CC(C=C(N)O)CN,90,89,<1
CC(=O)NC1C(CCO)CSC1C,C=C(O)NC1C(CCO)CSC1C,122,122,<1
CC(=O)NC1C(CCO)CSC1C,CC(O)=NC1C(CCO)CSC1C,72,71,<1
CCCC=NCC(N)=O,CCCC=NC=C(N)O,67,70,<1
CCCC=NCC(N)=O,CCCC=NCC(=N)O,53,54,<1
NC(O)C=CC(=O)Cc1ccccc1,NC(O)C=CC(O)=Cc1ccccc1,15,19,<1
CSCC=CC(=O)CN(C)C,CSCC=CC(O)=CN(C)C,23,26,<1
CC(C)CC(=O)CC(F)(F)F,CC(C)CC(O)=CC(F)(F)F,33,34,<1
CC(C)CC(=O)CC(F)(F)F,CC(C)C=C(O)CC(F)(F)F,40,39,<1